Distorted molecules: computed positions (Å) and forces (eV/Å, ±0.009); atoms in the order of the SMILES, hydrogens last

## O=C(O)/C(=C\[N+](=O)[O-])C1CC1

Energy above the relaxed shape: 2.564 eV

O1: at (0.556, 0.280, -2.987); force (-2.254, -4.878, 7.763)
C2: at (0.162, -0.507, -1.699); force (1.754, 3.036, -6.052)
O3: at (0.242, -1.837, -1.562); force (0.117, 1.686, -0.707)
C4: at (-0.202, 0.168, -0.410); force (0.332, 0.308, -0.763)
C5: at (-1.448, 0.307, 0.033); force (-0.123, -0.078, -0.074)
N6: at (-2.595, -0.236, -0.670); force (-0.039, -0.009, -0.091)
O7: at (-3.668, -0.148, -0.087); force (0.022, 0.025, 0.021)
O8: at (-2.429, -0.734, -1.774); force (0.049, -0.006, 0.056)
C9: at (0.968, 0.707, 0.320); force (0.127, 0.071, -0.034)
C10: at (0.923, 1.010, 1.786); force (-0.051, -0.050, 0.007)
C11: at (1.690, -0.186, 1.302); force (0.021, -0.004, 0.014)
H12: at (0.507, -2.189, -2.423); force (0.052, -0.042, -0.160)
H13: at (-1.730, 0.825, 0.933); force (0.042, -0.027, 0.031)
H14: at (1.600, 1.333, -0.297); force (-0.037, -0.033, -0.008)
H15: at (1.480, 1.870, 2.124); force (-0.002, 0.010, -0.012)
H16: at (0.005, 0.825, 2.322); force (0.006, -0.003, 0.016)
H17: at (2.767, -0.147, 1.309); force (-0.004, -0.003, -0.012)
H18: at (1.260, -1.159, 1.485); force (-0.014, -0.003, 0.008)

## OCc1cccc(/C=C/[C@H]2CO2)c1

Energy above the relaxed shape: 0.633 eV

O1: at (0.141, -0.177, -3.741); force (-1.262, 0.915, 0.163)
C2: at (-0.748, 0.933, -3.321); force (1.169, -1.189, -1.955)
C3: at (-0.546, 1.291, -1.931); force (0.056, -1.179, 3.381)
C4: at (-0.646, 2.603, -1.486); force (-0.059, -0.316, -0.164)
C5: at (-0.546, 2.907, -0.131); force (0.175, -0.057, -0.080)
C6: at (-0.336, 1.918, 0.815); force (-0.413, -0.382, -2.361)
C7: at (-0.274, 0.569, 0.426); force (0.675, 0.324, -0.073)
C8: at (-0.002, -0.415, 1.470); force (-0.453, -2.163, -2.721)
C9: at (0.055, -1.753, 1.226); force (-0.159, 1.088, 1.641)
C10: at (0.265, -2.723, 2.323); force (3.591, 2.718, 1.626)
C11: at (1.631, -2.803, 3.001); force (-1.897, -0.529, 0.520)
O12: at (0.525, -2.151, 3.683); force (-0.004, -0.912, -1.647)
C13: at (-0.346, 0.249, -0.925); force (-0.656, 2.529, -1.367)
H14: at (1.034, 0.089, -3.545); force (0.375, 0.195, 0.111)
H15: at (-1.735, 0.547, -3.542); force (-0.218, -0.058, 0.158)
H16: at (-0.591, 1.810, -3.960); force (0.038, -0.171, -0.017)
H17: at (-0.831, 3.378, -2.213); force (0.051, 0.226, -0.044)
H18: at (-0.591, 3.937, 0.167); force (-0.057, 0.261, 0.169)
H19: at (-0.222, 2.180, 1.803); force (0.188, 0.435, 2.081)
H20: at (0.128, -0.053, 2.424); force (0.234, 0.586, 2.120)
H21: at (-0.086, -2.172, 0.258); force (-0.127, -0.146, -0.612)
H22: at (-0.254, -3.599, 2.355); force (-1.616, -2.129, 0.010)
H23: at (1.954, -3.752, 3.472); force (-0.242, 0.634, -0.395)
H24: at (2.394, -2.120, 2.714); force (0.464, 0.323, -0.379)
H25: at (-0.304, -0.737, -1.293); force (0.147, -1.007, -0.167)

## C#CC/C=C\CBr

Energy above the relaxed shape: 0.984 eV

C1: at (-2.148, -2.324, -0.088); force (-1.722, -4.034, -1.128)
C2: at (-1.582, -1.367, 0.308); force (1.111, 2.332, -0.846)
C3: at (-0.991, -0.060, 0.523); force (-0.629, -0.269, 3.557)
C4: at (-0.388, 0.734, -0.566); force (-8.652, -1.092, -0.697)
C5: at (0.817, 0.951, -0.806); force (5.711, 0.076, 1.104)
C6: at (1.972, 0.494, 0.067); force (-0.914, 1.596, -0.063)
Br7: at (2.543, 2.016, 1.313); force (-0.310, -0.707, -0.650)
H8: at (-2.553, -3.302, -0.387); force (0.398, 1.293, 0.424)
H9: at (-0.271, -0.271, 1.311); force (0.414, 0.349, 0.154)
H10: at (-1.816, 0.440, 1.131); force (1.059, 0.257, -1.085)
H11: at (-1.268, 1.072, -1.262); force (2.141, -0.264, 0.905)
H12: at (1.043, 1.533, -1.620); force (0.820, 1.278, -1.802)
H13: at (2.864, 0.315, -0.504); force (0.216, -0.370, 0.032)
H14: at (1.658, -0.269, 0.750); force (0.358, -0.443, 0.097)

## CO[C@H]1CC[C@@H]1OC

Energy above the relaxed shape: 9.651 eV

C1: at (2.588, -0.872, 0.356); force (1.119, 12.359, 17.951)
O2: at (1.580, -1.460, 0.814); force (-8.707, -1.964, 3.107)
C3: at (0.316, -1.093, 0.086); force (-0.929, -0.702, -0.970)
C4: at (-1.066, -1.857, 0.582); force (2.671, 5.954, -7.747)
C5: at (-1.826, -0.197, 0.022); force (9.286, -3.721, -3.642)
C6: at (-0.410, 0.464, -0.037); force (1.519, -4.337, 6.764)
O7: at (0.109, 1.346, -0.952); force (-0.921, -0.984, 2.001)
C8: at (-0.526, 2.615, -0.700); force (-4.651, -5.335, -7.470)
H9: at (2.525, 0.463, 0.309); force (-0.099, -3.204, 0.225)
H10: at (3.435, -0.985, 0.996); force (0.682, -0.397, 0.361)
H11: at (2.724, -1.075, -0.412); force (4.671, -5.486, -21.993)
H12: at (0.541, -1.458, -0.929); force (-0.306, 0.412, -0.073)
H13: at (-1.415, -2.658, 0.017); force (-0.383, -1.353, -0.290)
H14: at (-1.123, -1.685, 1.506); force (-0.879, 0.068, 7.422)
H15: at (-2.567, -0.111, 0.568); force (-6.582, 2.180, 5.543)
H16: at (-2.054, -0.380, -0.928); force (-1.598, -0.955, -3.940)
H17: at (-0.371, 0.673, 1.247); force (0.787, 0.809, -3.245)
H18: at (-0.159, 2.990, -1.636); force (-0.463, 2.210, 0.281)
H19: at (-0.382, 2.912, 0.202); force (1.267, 2.545, 5.368)
H20: at (-1.830, 2.240, -0.820); force (3.516, 1.900, 0.351)

## N=C(CCc1ccccc1)c1ccc(Cl)cc1

Energy above the relaxed shape: 5.168 eV

N1: at (1.433, -0.860, 1.668); force (1.684, 7.013, -4.692)
C2: at (0.644, 0.174, 1.406); force (-0.575, -1.657, 2.824)
C3: at (-0.882, 0.263, 1.996); force (3.643, -8.495, -5.074)
C4: at (-1.759, -0.021, 0.659); force (1.807, 1.052, 2.178)
C5: at (-1.383, -1.367, -0.010); force (1.169, 7.597, -2.886)
C6: at (-0.685, -1.184, -1.294); force (-1.404, 1.673, 3.310)
C7: at (-0.537, -2.245, -2.055); force (3.162, -1.073, -4.187)
C8: at (-0.953, -3.459, -1.549); force (-1.785, -2.536, 0.735)
C9: at (-1.787, -3.614, -0.430); force (0.995, 0.831, -0.111)
C10: at (-2.030, -2.431, 0.318); force (-0.038, -5.019, -0.856)
C11: at (1.100, 1.360, 0.654); force (0.450, -1.731, 0.801)
C12: at (0.438, 2.593, 0.668); force (0.364, -4.113, 1.137)
C13: at (0.890, 3.549, -0.026); force (3.656, 8.147, -5.125)
C14: at (2.267, 3.394, -0.812); force (-7.266, 4.864, 1.321)
Cl15: at (2.733, 4.705, -1.816); force (0.270, 0.107, 0.140)
C16: at (2.677, 2.192, -0.940); force (1.941, -2.721, 1.443)
C17: at (2.241, 1.220, -0.052); force (0.874, -3.253, -0.622)
H18: at (1.010, -1.486, 2.172); force (-3.248, -4.436, 3.594)
H19: at (-0.902, -0.641, 2.694); force (-0.466, 1.416, -0.722)
H20: at (-0.955, 1.106, 2.430); force (-1.267, 5.924, 3.079)
H21: at (-2.730, 0.001, 1.076); force (-1.471, -0.394, -0.165)
H22: at (-1.651, 0.931, 0.079); force (-0.001, -1.254, -0.150)
H23: at (-0.411, -0.181, -1.589); force (0.190, -0.057, 0.100)
H24: at (0.130, -2.135, -3.097); force (-2.088, -0.603, 2.818)
H25: at (-0.789, -4.396, -2.029); force (0.496, -0.270, -0.807)
H26: at (-2.135, -4.590, -0.050); force (0.228, 0.620, -0.618)
H27: at (-2.613, -2.510, 1.149); force (-1.618, 0.136, 2.202)
H28: at (-0.304, 2.738, 1.321); force (-3.140, 0.440, 1.945)
H29: at (0.305, 4.642, -0.118); force (1.907, -3.037, 0.410)
H30: at (3.582, 2.105, -1.388); force (2.433, -0.939, -1.819)
H31: at (2.772, 0.202, 0.012); force (-0.905, 1.769, -0.204)

## c1cc(C2=NOCC2)ccn1

Energy above the relaxed shape: 8.730 eV

C1: at (0.495, -2.069, 1.628); force (3.798, -6.845, 7.970)
C2: at (-0.105, -1.390, 0.752); force (-3.669, 0.356, -4.366)
C3: at (0.540, -0.180, 0.603); force (-3.223, 4.037, -2.672)
C4: at (-0.269, 0.660, -0.468); force (5.094, 2.860, -2.733)
N5: at (0.385, 1.832, -0.983); force (-1.473, -1.761, 1.963)
O6: at (-0.352, 2.447, -2.180); force (6.396, -0.851, 3.410)
C7: at (-1.268, 1.531, -2.285); force (-3.173, -0.173, 14.229)
C8: at (-1.229, 0.130, -1.509); force (-1.682, 0.523, 0.752)
C9: at (1.550, 0.369, 1.438); force (-2.639, 4.192, -7.576)
C10: at (2.181, -0.568, 2.144); force (-0.654, 3.217, -0.064)
N11: at (1.553, -1.609, 2.364); force (-2.092, -7.281, 0.804)
H12: at (0.223, -3.136, 2.113); force (0.028, 2.443, -1.750)
H13: at (-1.020, -1.928, 0.236); force (1.909, 2.010, 0.605)
H14: at (-1.582, 1.457, -3.066); force (-5.029, -2.362, -16.612)
H15: at (-2.142, 2.130, -1.923); force (-0.557, -1.024, 0.898)
H16: at (-0.947, -0.686, -2.320); force (-0.191, 1.141, 2.399)
H17: at (-2.270, -0.192, -0.790); force (2.600, 0.958, -2.887)
H18: at (1.710, 1.483, 0.968); force (0.508, -2.583, 2.125)
H19: at (2.613, -0.196, 2.944); force (4.052, 1.145, 3.503)

## CO[C@H](NCC(C)=O)C(=O)O

Energy above the relaxed shape: 0.164 eV

C1: at (2.640, -0.319, 1.940); force (0.328, -0.494, 0.282)
O2: at (2.277, 0.272, 0.708); force (-0.066, -0.062, 0.111)
C3: at (0.896, 0.462, 0.564); force (0.666, 1.078, -1.173)
N4: at (0.240, -0.776, 0.404); force (-0.086, -1.204, 0.106)
C5: at (-1.193, -0.697, 0.276); force (-0.583, 0.429, 0.315)
C6: at (-1.640, -0.653, -1.164); force (0.354, -0.033, -1.902)
C7: at (-3.033, -0.116, -1.448); force (0.725, -1.934, 0.474)
O8: at (-0.906, -1.064, -2.069); force (-0.899, 0.487, 1.435)
C9: at (0.734, 1.378, -0.679); force (-1.079, 0.240, 0.579)
O10: at (-0.340, 1.874, -0.929); force (0.224, -0.164, 0.056)
O11: at (1.794, 1.575, -1.429); force (0.924, -0.311, -0.079)
H12: at (3.729, -0.404, 1.929); force (-0.253, -0.091, 0.002)
H13: at (2.355, 0.321, 2.772); force (-0.099, 0.142, 0.066)
H14: at (2.175, -1.308, 2.083); force (0.211, 0.413, -0.215)
H15: at (0.474, 1.023, 1.385); force (-0.176, 0.040, 0.482)
H16: at (0.622, -1.252, -0.419); force (-0.240, 0.124, 0.245)
H17: at (-1.599, 0.185, 0.819); force (0.324, -0.539, -0.369)
H18: at (-1.696, -1.578, 0.702); force (0.220, 0.042, 0.055)
H19: at (-3.340, -0.426, -2.427); force (-0.119, 0.017, -0.439)
H20: at (-3.027, 0.926, -1.344); force (0.047, 1.550, 0.090)
H21: at (-3.702, -0.537, -0.706); force (-0.290, 0.026, 0.131)
H22: at (2.523, 1.102, -0.981); force (-0.134, 0.244, -0.252)

## CSCC(=O)N(C)Cc1ccc([N+](=O)[O-])cc1

Energy above the relaxed shape: 5.171 eV

C1: at (-2.021, -2.001, -2.351); force (-5.446, -2.690, -2.236)
S2: at (-2.315, -2.423, -0.664); force (0.378, 0.282, 0.169)
C3: at (-0.783, -3.303, -0.346); force (1.446, -0.785, 0.649)
C4: at (0.473, -2.406, -0.446); force (-0.559, 1.288, -3.886)
O5: at (1.038, -2.280, -1.645); force (-1.716, -0.542, 5.458)
N6: at (0.673, -1.542, 0.622); force (-3.472, -4.068, -0.863)
C7: at (-0.143, -1.559, 1.873); force (6.109, -7.081, -1.288)
C8: at (1.672, -0.696, 0.496); force (4.375, 5.865, 0.533)
C9: at (1.206, 0.802, 0.430); force (-5.840, -4.381, -2.040)
C10: at (-0.182, 0.996, -0.029); force (4.100, 6.383, 1.553)
C11: at (-0.692, 2.375, -0.130); force (4.677, -5.881, 1.205)
C12: at (0.159, 3.375, 0.210); force (3.969, -2.991, 1.326)
N13: at (-0.301, 4.592, 0.244); force (-7.671, 8.132, -3.248)
O14: at (-1.559, 4.884, -0.230); force (3.162, -2.431, 1.501)
O15: at (0.327, 5.583, 0.500); force (2.235, 0.303, 1.243)
C16: at (1.522, 3.228, 0.660); force (-3.236, -2.698, -0.422)
C17: at (1.870, 1.841, 0.799); force (6.818, 6.644, 2.142)
H18: at (-2.900, -1.376, -2.733); force (0.830, -0.807, 0.881)
H19: at (-2.080, -2.923, -3.057); force (0.193, 1.206, 1.393)
H20: at (-1.238, -1.486, -2.660); force (4.050, 2.256, -0.385)
H21: at (-0.624, -4.088, -1.110); force (-0.285, 0.255, 0.561)
H22: at (-0.872, -3.737, 0.689); force (0.011, 0.200, -1.139)
H23: at (-1.085, -1.522, 1.665); force (-5.631, 0.660, -0.963)
H24: at (0.111, -2.721, 2.303); force (-0.982, 3.198, -0.568)
H25: at (0.254, -0.908, 2.520); force (1.107, 2.556, 2.274)
H26: at (2.359, -0.667, 1.382); force (-0.080, -0.541, -0.743)
H27: at (2.199, -0.828, -0.452); force (0.181, -0.470, 0.373)
H28: at (-0.671, 0.207, -0.352); force (-2.691, -3.465, -1.364)
H29: at (-1.623, 2.455, -0.430); force (-4.195, 1.095, -1.330)
H30: at (2.067, 4.089, 1.021); force (0.140, -0.338, -0.197)
H31: at (2.975, 1.868, 1.186); force (-1.974, -1.153, -0.585)